Conformers (calculated, gas phase, atoms numbered as in the SMILES, hydrogens last, from a machine-learned potential, ±0.1 kcal/mol)

O=S(=O)(CCCC[C@@H]1C[C@@H]2CCCC[C@H]12)c1nc[nH]n1

conformer: shape | relative energy (kcal/mol)
1: O1-S2-C4-C5 -48°; S2-C4-C5-C6 176°; C4-C5-C6-C7 64°; C5-C6-C7-C8 175°; C6-C7-C8-C9 -68° | 0.00
2: O1-S2-C4-C5 65°; S2-C4-C5-C6 178°; C4-C5-C6-C7 178°; C5-C6-C7-C8 176°; C6-C7-C8-C9 -69° | 0.74
3: O1-S2-C4-C5 -28°; S2-C4-C5-C6 -71°; C4-C5-C6-C7 -62°; C5-C6-C7-C8 -175°; C6-C7-C8-C9 -62° | 0.90
4: O1-S2-C4-C5 60°; S2-C4-C5-C6 74°; C4-C5-C6-C7 177°; C5-C6-C7-C8 -180°; C6-C7-C8-C9 -66° | 1.01

O=C(O)CO[C@@H]1SCC[C@@H]1CCCc1ccc(O)o1

1: O1-C2-O3-H20 0°; O1-C2-C4-O5 3°; C2-C4-O5-C6 -75°; C4-O5-C6-S7 -66°; C9-C10-C11-C12 177° | 0.00
2: O1-C2-O3-H20 -180°; O1-C2-C4-O5 175°; C2-C4-O5-C6 177°; C4-O5-C6-S7 -67°; C9-C10-C11-C12 -178°; hydrogen bond O3-H···O5 1.92 Å | 1.72
3: O1-C2-O3-H20 0°; O1-C2-C4-O5 5°; C2-C4-O5-C6 -75°; C4-O5-C6-S7 -70°; C9-C10-C11-C12 71° | 2.30
4: O1-C2-O3-H20 1°; O1-C2-C4-O5 7°; C2-C4-O5-C6 -70°; C4-O5-C6-S7 -53°; C9-C10-C11-C12 172° | 2.35
5: O1-C2-O3-H20 0°; O1-C2-C4-O5 4°; C2-C4-O5-C6 -75°; C4-O5-C6-S7 -67°; C9-C10-C11-C12 62° | 2.81

C#C[C@@]1(N(N)C#N)[C@@H](CC)C[C@@H]1Br

1: C2-C3-N4-N5 -55°; C3-N4-N5-H15 43°; C3-C8-C9-C10 175° | 0.00
2: C2-C3-N4-N5 -53°; C3-N4-N5-H15 45°; C3-C8-C9-C10 -70° | 1.02
3: C2-C3-N4-N5 -58°; C3-N4-N5-H15 103°; C3-C8-C9-C10 -71° | 1.41
4: C2-C3-N4-N5 70°; C3-N4-N5-H15 151°; C3-C8-C9-C10 174° | 2.04
5: C2-C3-N4-N5 -50°; C3-N4-N5-H15 140°; C3-C8-C9-C10 176° | 2.20

CO[C@@](O)(Br)CBr

1: C1-O2-C3-O4 -49°; O2-C3-O4-H11 -175°; O2-C3-C6-Br7 173° | 0.00
2: C1-O2-C3-O4 174°; O2-C3-O4-H11 36°; O2-C3-C6-Br7 56° | 0.21
3: C1-O2-C3-O4 -48°; O2-C3-O4-H11 -77°; O2-C3-C6-Br7 71° | 0.63
4: C1-O2-C3-O4 -45°; O2-C3-O4-H11 82°; O2-C3-C6-Br7 68° | 1.67

13
CO[C@@](O)(Br)CBr conformer 1, 0.00 kcal/mol
C 1.5462 -0.1251 -1.3100
O 1.0268 0.0177 0.0144
C -0.3153 -0.0855 0.1419
O -0.9526 0.7062 -0.7740
Br -0.8904 -2.0129 -0.1727
C -0.6262 0.2476 1.5924
Br -2.5246 0.3521 1.9220
H 2.6237 -0.0886 -1.2010
H 1.2003 0.6849 -1.9458
H 1.2415 -1.0845 -1.7250
H -1.9005 0.6622 -0.5998
H -0.2149 1.2299 1.8040
H -0.2141 -0.5038 2.2537

13
CO[C@@](O)(Br)CBr conformer 2, 0.21 kcal/mol
C 0.5227 -0.1719 1.6272
O -0.6176 0.2580 0.8884
C -0.4496 0.4788 -0.4403
O -1.6479 0.7594 -1.0002
Br 0.7799 2.1204 -0.6808
C 0.2694 -0.5798 -1.2450
Br -0.6104 -2.2998 -1.0635
H 0.2151 -0.1682 2.6663
H 1.3500 0.5218 1.4816
H 0.8093 -1.1814 1.3351
H -2.1548 1.2761 -0.3646
H 1.2910 -0.7056 -0.9109
H 0.2430 -0.3078 -2.2931

13
CO[C@@](O)(Br)CBr conformer 3, 0.63 kcal/mol
C 1.2726 -1.2744 -0.7762
O 0.8908 -0.0143 -0.2295
C -0.3329 0.0321 0.3677
O -1.3526 -0.5265 -0.3749
Br -0.3209 -1.0183 2.0626
C -0.5943 1.4597 0.7985
Br -0.9185 2.5726 -0.7674
H 1.3259 -2.0241 0.0125
H 0.5697 -1.5953 -1.5406
H 2.2542 -1.1170 -1.2081
H -1.5790 0.1188 -1.0598
H -1.4860 1.5194 1.4090
H 0.2709 1.8673 1.3064

13
CO[C@@](O)(Br)CBr conformer 4, 1.67 kcal/mol
C 0.7067 -0.9552 1.4825
O 0.8216 -0.4036 0.1775
C -0.2174 0.3571 -0.2465
O -1.4675 -0.1592 -0.0155
Br -0.1335 2.1641 0.7007
C -0.0342 0.6897 -1.7052
Br -0.1986 -0.8986 -2.8035
H 0.5684 -0.1621 2.2192
H -0.1156 -1.6669 1.5282
H 1.6436 -1.4665 1.6695
H -1.7288 0.0271 0.8898
H -0.8019 1.3815 -2.0266
H 0.9571 1.0926 -1.8699

O=C[C@@H]1C[C@@H]2[C@H]3CNO[C@H]3O[C@@]2(CC(=O)c2nnc[nH]2)S1

1: O1-C2-C3-C4 7°; O11-C12-C13-C14 53°; C12-C13-C14-O15 82°; C13-C14-C16-N17 -7° | 0.00
2: O1-C2-C3-C4 -13°; O11-C12-C13-C14 -179°; C12-C13-C14-O15 -83°; C13-C14-C16-N17 10° | 0.64
3: O1-C2-C3-C4 -8°; O11-C12-C13-C14 57°; C12-C13-C14-O15 -83°; C13-C14-C16-N17 9° | 1.93

O=C[C@@H]1C[C@H]2[C@@H]3CNO[C@@H]3O[C@@]2(CC(=O)c2nnc[nH]2)S1

1: O1-C2-C3-C4 -121°; O11-C12-C13-C14 -23°; C12-C13-C14-O15 110°; C13-C14-C16-N17 -9° | 0.00
2: O1-C2-C3-C4 0°; O11-C12-C13-C14 62°; C12-C13-C14-O15 11°; C13-C14-C16-N17 0° | 3.06
3: O1-C2-C3-C4 167°; O11-C12-C13-C14 172°; C12-C13-C14-O15 67°; C13-C14-C16-N17 -20° | 4.36
4: O1-C2-C3-C4 101°; O11-C12-C13-C14 167°; C12-C13-C14-O15 -102°; C13-C14-C16-N17 7° | 4.58
5: O1-C2-C3-C4 3°; O11-C12-C13-C14 -63°; C12-C13-C14-O15 -85°; C13-C14-C16-N17 149°; hydrogen bond N20-H···O11 2.09 Å | 6.08